Calculated geometry and vibrations (isolated molecules, Å, at the energy minimum)

CC(=O)CCCCB(O)O, C6H13BO3

23
C6H13BO3
C -1.2405 0.7869 0.8066
H -1.5744 1.5318 0.0783
H 0.6325 -0.4510 -2.6502
H 2.1889 -3.4309 -1.5194
H -0.6017 3.0575 2.1849
H -1.5630 0.0216 -1.7933
H 0.8727 0.4253 -1.1523
B 1.4008 -1.7326 -1.0529
C 0.1059 1.2173 1.3371
H -1.9172 0.9003 1.6607
H -1.2843 -1.6938 -1.6206
H 1.1743 2.8612 2.1877
H 0.2971 3.2306 0.6877
C 0.2595 2.6846 1.6316
O 1.0166 0.4414 1.5500
O 1.8481 -1.8715 0.2228
C -0.9704 -0.7171 -1.2461
H -0.7315 -1.3020 0.8301
C 0.5216 -0.5228 -1.5673
H 1.5949 -1.1288 0.7879
C -1.3422 -0.6224 0.2336
O 1.6872 -2.7310 -1.9432
H -2.3749 -0.9545 0.3463

Vibrational wavenumbers, cm⁻¹: 42, 62, 80, 112, 140, 148, 165, 242, 322, 349, 379, 442, 458, 477, 587, 594, 676, 740, 760, 795, 798, 834, 877, 924, 968, 1012, 1024, 1044, 1076, 1115, 1131, 1154, 1173, 1211, 1263, 1286, 1315, 1378, 1384, 1393, 1414, 1417, 1438, 1450, 1473, 1481, 1487, 1498, 1506, 1768, 3016, 3017, 3036, 3045, 3046, 3057, 3067, 3087, 3093, 3116, 3167, 3700, 3851
Zero-point energy: 123.2 kcal/mol
Entropy at 298.15 K (vibrations below 60 cm^-1 counted as 60): 443.9 J/(mol K)
Rotational constants (GHz): 2.152, 0.778, 0.659

CC(=O)CCCCC(C)(C)C, C10H20O

31
C10H20O
H -0.0414 -2.4490 -1.9099
H 1.2777 -2.0772 -2.9860
C 0.0286 0.9834 2.0689
H 0.1774 -0.8674 3.1950
H -0.6576 2.7300 0.9781
C -0.5932 -0.1844 2.8326
H 1.9931 -1.3863 -0.7850
H 1.3704 2.6302 2.5117
C -1.2354 -1.6100 -4.1936
H -1.1511 0.1817 3.6958
H 1.7163 1.1579 3.4235
C -0.3864 -0.8154 -3.2334
H -1.7673 1.3602 0.8919
H -1.2840 -0.7509 2.2086
H -1.8016 -0.9396 -4.8321
H 0.3337 2.1651 3.8637
C 0.9094 0.4771 0.9178
H 1.7278 -0.1118 1.3470
H -0.2377 -1.2422 0.2945
H -0.5849 0.2221 -0.6164
H 1.3744 1.3444 0.4372
C 0.5304 -1.6171 -2.3317
H -0.6056 -2.2608 -4.8007
O -0.4245 0.3948 -3.2017
C 0.9148 1.7813 3.0239
H -1.6554 2.3076 2.3727
C 1.1931 -0.7962 -1.2382
H -1.9172 -2.2529 -3.6358
C 0.2172 -0.3545 -0.1542
C -1.0777 1.8965 1.5435
H 1.6567 0.0834 -1.6876

Vibrational wavenumbers, cm⁻¹: 22, 35, 49, 100, 109, 124, 146, 230, 251, 258, 279, 281, 291, 336, 362, 404, 410, 464, 482, 496, 605, 730, 762, 777, 814, 872, 934, 950, 951, 958, 961, 979, 1009, 1040, 1051, 1088, 1109, 1113, 1163, 1205, 1219, 1253, 1280, 1293, 1310, 1330, 1355, 1379, 1387, 1400, 1402, 1406, 1414, 1429, 1456, 1475, 1481, 1485, 1487, 1487, 1493, 1493, 1508, 1514, 1514, 1525, 1775, 2998, 3020, 3020, 3023, 3026, 3029, 3037, 3041, 3043, 3058, 3080, 3095, 3096, 3097, 3100, 3102, 3108, 3111, 3112, 3162
Zero-point energy: 177.4 kcal/mol
Entropy at 298.15 K (vibrations below 60 cm^-1 counted as 60): 491.4 J/(mol K)
Rotational constants (GHz): 2.288, 0.412, 0.398

CC(=O)CCCCC(C)C, C9H18O

28
C9H18O
C 1.0948 2.1522 -3.0360
H 0.5490 -0.2175 0.4630
O -0.1742 -0.3146 2.9600
C -0.1257 1.0214 -1.1667
H 1.1220 3.1008 -2.4956
H 2.4817 0.1448 -0.5786
H 1.9566 2.1240 -3.7028
H -0.1053 1.9375 -0.5662
H 3.2750 1.0020 -1.8964
C -0.2805 -0.1790 -0.2434
C -1.5889 -0.1402 0.5355
C 1.1152 0.9857 -2.0562
H -0.3917 -3.3658 2.9265
H -0.2404 -1.0983 -0.8383
C -1.7540 -1.3227 1.4751
H -2.7731 -1.3703 1.8717
H -2.4266 -0.1239 -0.1652
H -0.1809 -2.3859 4.3965
H 0.1917 2.1412 -3.6466
H -1.6355 0.7830 1.1153
C -0.7963 -2.5431 3.5168
H -1.6006 -2.2692 0.9484
H 2.4489 1.9066 -0.6273
H 1.0862 0.0539 -2.6314
H -1.0117 1.0913 -1.8057
C 2.4034 1.0048 -1.2416
H -1.8065 -2.8273 3.8121
C -0.8324 -1.2912 2.6772

Vibrational wavenumbers, cm⁻¹: 29, 34, 50, 99, 117, 122, 147, 227, 242, 261, 274, 304, 377, 421, 442, 468, 489, 606, 732, 773, 813, 837, 870, 929, 957, 962, 971, 984, 1021, 1052, 1084, 1094, 1152, 1160, 1202, 1205, 1230, 1243, 1288, 1314, 1341, 1347, 1376, 1384, 1392, 1406, 1407, 1415, 1422, 1456, 1475, 1484, 1485, 1487, 1496, 1501, 1508, 1511, 1518, 1776, 3001, 3006, 3010, 3020, 3025, 3029, 3037, 3044, 3045, 3058, 3080, 3096, 3098, 3101, 3108, 3113, 3118, 3165
Zero-point energy: 160.0 kcal/mol
Entropy at 298.15 K (vibrations below 60 cm^-1 counted as 60): 471.2 J/(mol K)
Rotational constants (GHz): 2.951, 0.475, 0.440